## Calculated proton affinities (isolated molecules, 298.15 K, from a machine-learned potential, ±0.02 eV)

### OCc1cccc(OCc2ccccc2)c1

| ion formed | atom | proton affinity (eV) |
| --- | --- | --- |
| [OH2+]Cc1cccc(OCc2ccccc2)c1 | O | 8.648 |
| OCc1cccc([OH+]Cc2ccccc2)c1 | O | 8.613 |

### Oc1cccc(OCC(F)(F)F)c1

| ion formed | atom | proton affinity (eV) |
| --- | --- | --- |
| Oc1cccc([OH+]CC(F)(F)F)c1 | O | 7.756 |
| [OH2+]c1cccc(OCC(F)(F)F)c1 | O | 7.611 |

### Oc1cccc(OCC2CC2)c1

| ion formed | atom | proton affinity (eV) |
| --- | --- | --- |
| Oc1cccc([OH+]CC2CC2)c1 | O | 8.517 |
| [OH2+]c1cccc(OCC2CC2)c1 | O | 7.877 |

### Oc1cccc(OCCl)c1

| ion formed | atom | proton affinity (eV) |
| --- | --- | --- |
| Oc1cccc([OH+]CCl)c1 | O | 7.852 |
| [OH2+]c1cccc(OCCl)c1 | O | 7.682 |

### Oc1cccc(OCc2ccccc2)c1

| ion formed | atom | proton affinity (eV) |
| --- | --- | --- |
| Oc1cccc([OH+]Cc2ccccc2)c1 | O | 8.528 |
| [OH2+]c1cccc(OCc2ccccc2)c1 | O | 7.896 |

### SCOc1cccc(Cc2ccccc2)c1

| ion formed | atom | proton affinity (eV) |
| --- | --- | --- |
| [SH2+]COc1cccc(Cc2ccccc2)c1 | S | 8.481 |
| SC[OH+]c1cccc(Cc2ccccc2)c1 | O | 8.335 |

### SCOc1cccc(Cl)c1

| ion formed | atom | proton affinity (eV) |
| --- | --- | --- |
| [SH2+]COc1cccc(Cl)c1 | S | 8.076 |
| SC[OH+]c1cccc(Cl)c1 | O | 8.041 |

### SCOc1cccc(S)c1

| ion formed | atom | proton affinity (eV) |
| --- | --- | --- |
| SCOc1cccc([SH2+])c1 | S | 8.278 |
| Sc1cccc(OC[SH2+])c1 | S | 8.186 |
| SC[OH+]c1cccc(S)c1 | O | 8.175 |